# Calculated bonds broken and formed (isolated molecules, 298.15 K, bond dissociation enthalpies in kcal/mol, machine-learned potential, ±0.6 kcal/mol)

CSc1cccc(OC(C)=O)c1-c1ccccc1 + [H][H] → CSc1cccc(O)c1-c1ccccc1 + CC=O; broken O-C in CSc1cccc(OC(C)=O)c1-c1ccccc1 76.8, H-H in [H][H] 104.1; formed O-H in CSc1cccc(O)c1-c1ccccc1 88.8, C-H in CC=O 89.1; ΔH 180.9 - 177.9 = 3.0 kcal/mol

Cc1c(N)cccc1-c1ccccc1 + ClCl → Nc1cccc(-c2ccccc2)c1CCl + Cl; broken C-H in Cc1c(N)cccc1-c1ccccc1 88.9, Cl-Cl in ClCl 57.8; formed C-Cl in Nc1cccc(-c2ccccc2)c1CCl 74.0, H-Cl in Cl 103.0; ΔH 146.7 - 177.0 = -30.3 kcal/mol